**Geometry, computed (isolated molecules, Å, at the energy minimum)**

COC(=O)c1ccccc1[C@H](O)[C@@H]1CN[C@@H](/C=N\O)NC1, C14H19N3O4:

Rotational constants (GHz): 0.520, 0.166, 0.151

40
COC(=O)c1ccccc1[C@H](O)[C@@H]1CN[C@@H](/C=N\O)NC1
H -1.646 -1.769 -4.642
C -0.818 2.874 1.243
O -2.145 4.318 3.045
C 1.038 -2.054 -1.220
C 3.700 -2.097 -0.396
C -1.439 4.210 0.954
H -2.494 2.190 2.159
H -2.054 -0.131 2.003
C -1.757 -1.988 -3.587
H -1.349 4.630 -0.040
H 4.153 -2.746 -2.394
H 1.282 0.945 -0.471
N -1.863 1.871 1.434
C -1.266 0.596 1.824
H -0.501 2.447 -0.688
H 4.727 -2.115 -0.060
O -1.343 -2.374 -1.061
H -2.417 -1.269 -3.110
H -1.049 -2.455 0.752
H 2.948 -1.432 1.494
C 3.381 -2.449 -1.699
C 2.692 -1.717 0.482
O -0.562 -2.191 1.545
H 1.793 -2.691 -3.117
C 0.349 -1.192 1.136
H 0.930 -0.965 2.034
H -0.678 0.687 2.753
O -0.435 -1.886 -3.038
C -0.341 0.109 0.715
H -2.150 -2.990 -3.437
C 0.678 1.207 0.397
H -2.607 4.977 3.568
H -0.190 2.969 2.142
H -0.955 -0.066 -0.173
N -2.077 4.938 1.782
C 2.055 -2.420 -2.106
C 1.350 -1.686 0.104
H 1.364 1.320 1.243
C -0.361 -2.119 -1.724
N 0.064 2.512 0.153

COC(=O)c1ccccc1CC#N, C10H9NO2:

Rotational constants (GHz): 1.193, 0.597, 0.400

22
COC(=O)c1ccccc1CC#N
C 0.739 1.076 -1.912
C 1.700 -0.315 0.276
C -0.595 -0.674 1.164
H 2.787 1.275 -2.500
O 0.062 -1.259 2.176
C -1.965 1.593 -2.375
C -0.171 0.583 -0.981
C 2.107 0.879 -1.760
O -1.802 -0.613 1.124
H -0.116 -2.230 3.929
H -1.442 -2.558 2.777
H -1.389 -1.012 3.639
C 2.592 0.180 -0.663
H -2.082 1.325 -0.314
H -2.186 -0.136 -1.237
H 2.062 -0.859 1.134
N -2.208 2.209 -3.322
H 0.374 1.624 -2.769
H 3.653 0.023 -0.538
C -1.657 0.813 -1.176
C -0.786 -1.799 3.195
C 0.324 -0.124 0.131

COC(=O)c1ccccc1CC(F)(F)F, C10H9F3O2:

Rotational constants (GHz): 0.699, 0.574, 0.358

24
COC(=O)c1ccccc1CC(F)(F)F
C 1.212 -1.612 1.736
H -0.864 0.758 3.045
C -0.801 1.043 2.003
C -0.896 2.742 0.306
O 0.514 -0.000 -2.397
C -0.513 0.064 1.055
C -0.259 -1.342 1.531
H -1.046 3.770 0.012
F 1.416 -2.872 2.135
H 1.376 -1.740 -3.129
H -0.156 -1.279 -3.891
C -0.148 -0.549 -1.369
C -0.999 2.369 1.640
H -0.737 -1.502 2.495
O -0.496 -1.705 -1.354
H -1.227 3.106 2.396
H -0.505 2.061 -1.690
H 1.319 -0.322 -4.214
F 1.742 -0.811 2.670
C 0.777 -0.903 -3.478
C -0.412 0.448 -0.291
F 1.923 -1.429 0.616
C -0.595 1.784 -0.651
H -0.626 -2.079 0.824

COC(=O)c1ccccc1C[C@H]1CC[C@H](N(C)C)N[C@@H]1S(C)(=O)=O, C17H26N2O4S:

Rotational constants (GHz): 0.298, 0.142, 0.117

50
COC(=O)c1ccccc1C[C@H]1CC[C@H](N(C)C)N[C@@H]1S(C)(=O)=O
H 1.780 2.068 0.367
C 1.255 4.149 -1.243
C -0.883 -3.273 -0.834
O 3.197 0.669 1.826
C -0.152 2.476 -0.164
H -0.293 0.791 1.969
H 2.622 -4.719 -1.605
C 0.572 -0.343 0.331
H 1.930 2.834 3.093
H -0.949 1.749 -2.022
H -1.112 2.417 0.360
C -0.718 -4.254 -1.819
H 0.853 1.863 4.151
H -1.442 0.047 -0.302
S 1.972 0.532 2.569
C -4.411 -2.508 -1.440
H -4.441 -1.447 -1.203
C -0.178 1.471 -1.303
C 1.640 -4.319 -1.399
C 0.531 -4.782 -2.099
O -2.663 -2.281 0.457
H 2.345 -2.981 0.117
C 0.199 -1.712 0.926
C -2.262 -2.771 -0.571
H 0.782 1.479 -1.826
H 0.481 4.763 1.252
H -1.586 -4.600 -2.359
O 1.746 -0.654 3.345
H 1.210 5.158 -1.647
N -0.017 3.845 -0.609
C 0.230 -2.800 -0.118
H 1.566 -0.406 -0.128
H 0.639 -5.545 -2.857
C 1.819 1.915 3.657
H -0.781 -1.645 1.390
N 0.873 2.100 0.829
H 2.620 1.790 4.382
H -0.312 5.798 0.046
H -4.920 -2.707 -2.376
C -0.281 4.792 0.462
O -3.060 -2.934 -1.643
H 1.445 3.469 -2.069
C -0.439 0.079 -0.742
H -1.250 4.576 0.910
H -4.866 -3.066 -0.626
H 2.105 4.108 -0.546
C 1.482 -3.340 -0.428
H -0.426 -0.656 -1.548
C 0.633 0.776 1.385
H 0.914 -1.974 1.701

COC(=O)c1ccccc1C[C@H]1CC[C@@H](N(C)C)N[C@H]1S(C)(=O)=O, C17H26N2O4S:

Rotational constants (GHz): 0.299, 0.164, 0.115

50
COC(=O)c1ccccc1C[C@H]1CC[C@@H](N(C)C)N[C@H]1S(C)(=O)=O
O -1.291 -1.386 -2.705
H 3.641 3.135 0.781
H -3.632 3.929 -0.683
C -2.560 1.170 0.886
H -0.249 -3.329 -0.977
H -1.815 -3.801 -0.216
C -3.919 2.950 1.784
O 4.061 -2.498 -1.077
H -4.680 3.676 1.503
C 2.892 -1.950 -0.712
H 4.982 -4.154 -1.753
H 3.616 -4.481 -0.650
O 1.854 -2.572 -0.738
C 0.580 0.022 -0.781
C 3.485 2.105 0.492
C 3.974 -3.870 -1.475
H 3.297 -3.976 -2.318
H 5.123 -0.826 0.155
H -3.138 3.484 2.345
H -1.239 2.040 2.348
H 0.621 -0.652 -1.631
H -3.368 0.191 -0.682
H -0.832 -0.386 2.383
C -1.732 -0.863 -0.102
H 0.088 0.930 -1.128
H -2.066 3.888 0.138
N -3.423 2.299 0.588
H -0.664 2.149 0.688
N -2.433 0.382 -0.336
H 0.166 -1.586 0.572
H -2.416 2.746 -1.183
C -0.355 0.217 1.604
H -3.081 0.593 1.668
C 4.532 1.194 0.548
C -1.162 1.497 1.405
H -1.536 -4.095 -1.953
H 1.431 2.415 -0.007
S -2.012 -1.880 -1.569
C 1.973 0.374 -0.325
H -4.376 2.213 2.444
C 4.314 -0.113 0.144
O -3.441 -2.023 -1.655
H -2.211 -1.469 0.688
H 0.651 0.447 1.958
H 5.511 1.500 0.887
C -0.279 -0.624 0.322
C -1.321 -3.437 -1.113
C -2.843 3.267 -0.330
C 2.234 1.694 0.053
C 3.049 -0.533 -0.285

COC(=O)c1ccccc1C[C@H]1CC[C@H]2CNC[C@@H]2CCS1, C18H25NO2S:

Rotational constants (GHz): 0.505, 0.137, 0.114

47
COC(=O)c1ccccc1C[C@H]1CC[C@H]2CNC[C@@H]2CCS1
H -1.222 -1.188 1.718
H 0.475 1.800 -2.149
H -2.588 -5.190 0.388
H 0.895 4.374 0.318
C -1.641 -5.531 -0.023
C -0.449 3.379 -1.017
H 0.006 5.453 -1.603
H 0.310 2.197 1.446
O -0.550 -5.019 0.748
C -0.065 -0.227 0.194
C 1.677 -4.114 1.935
H -2.038 2.939 -3.379
H -2.496 1.417 -1.713
H 2.012 -0.442 3.015
H 1.568 -5.144 1.632
H 2.018 2.559 1.332
C -0.214 -0.789 1.618
H -1.483 1.349 0.537
C -0.637 4.626 -1.904
H 3.546 -4.437 2.928
O -1.292 -2.978 0.222
C -0.940 2.854 -3.332
H -0.599 2.302 -4.207
H -1.560 -6.610 0.043
C 1.917 -1.476 2.711
C 1.137 2.309 0.741
C 2.902 -2.389 3.058
C -1.332 0.535 -0.177
N -0.286 4.154 -3.241
H -2.154 -0.165 -0.005
C -1.466 1.063 -1.602
C -0.530 2.193 -2.016
C 0.797 -1.847 1.965
H -1.680 4.964 -1.846
H -0.111 0.034 2.329
C -0.481 -3.677 0.785
H -1.271 3.326 -0.299
C 2.785 -3.717 2.665
C 0.869 3.438 -0.250
S 1.503 0.686 0.010
H 3.759 -2.064 3.631
H 0.056 -1.060 -0.499
H -1.563 -5.201 -1.055
C 0.684 -3.195 1.576
H -1.354 0.229 -2.302
H -0.602 4.792 -3.959
H 1.689 3.485 -0.972